# Bond dissociation enthalpies of COC(=O)CC(=O)ON=COc1ccccc1 (computed, isolated molecules, 298.15 K, from a machine-learned potential, ±0.6 kcal/mol)

bond: radicals formed, bond dissociation enthalpy (kcal/mol)
- C-H: COC(=O)CC(=O)ON=COc1[c]cccc1 + [H] (hydrogen atom), 114.3
- C-H: COC(=O)CC(=O)ON=COc1cc[c]cc1 + [H] (hydrogen atom), 113.5
- C-H: COC(=O)CC(=O)ON=COc1c[c]ccc1 + [H] (hydrogen atom), 112.7
- C-H: COC(=O)CC(=O)ON=[C]Oc1ccccc1 + [H] (hydrogen atom), 108.4
- C-O: C[O] (methoxy radical) + O=[C]CC(=O)ON=COc1ccccc1, 100.8
- C-H: [CH2]OC(=O)CC(=O)ON=COc1ccccc1 + [H] (hydrogen atom), 99.5
- C-H: COC(=O)[CH]C(=O)ON=COc1ccccc1 + [H] (hydrogen atom), 97.6
- C-C: CO[C]=O + [CH2]C(=O)ON=COc1ccccc1, 89.2
- C-O: [CH3] (methyl radical) + [O]C(=O)CC(=O)ON=COc1ccccc1, 88.3
- C-C: [CH2]C(=O)OC + O=[C]ON=COc1ccccc1, 86.7
- C-O: COC(=O)CC(=O)ON=C[O] + [c]1ccccc1 (phenyl radical), 80.8
- C-O: COC(=O)C[C]=O + [O]N=COc1ccccc1, 78.5
- C-O: [CH]=NOC(=O)CC(=O)OC + [O]c1ccccc1 (phenoxy radical), 77.5
- N-O: COC(=O)CC([O])=O + [N]=COc1ccccc1, 54.9